## Calculated effects of one substituent (isolated molecules, 298.15 K, machine-learned potential, ±2 kJ/mol)

### Bond dissociation enthalpy

| substituent | molecule | product | bond dissociation enthalpy (kJ/mol) |
| --- | --- | --- | --- |
| allyl | C=CCCCCC(C)=O | [CH2]CC=C + [CH2]CC(C)=O | 374 |
| cyclopropyl | CC(=O)CCCC1CC1 | [CH2]CC(C)=O + [CH2]C1CC1 | 362 |
| trifluoromethyl | CC(=O)CCCC(F)(F)F | [CH2]CC(C)=O + [CH2]C(F)(F)F | 390 |
| methoxycarbonyl | COC(=O)CCCC(C)=O | [CH2]C(=O)OC + [CH2]CC(C)=O | 364 |
| chloromethyl | CC(=O)CCCCCl | [CH2]CC(C)=O + [CH2]CCl | 373 |

| substituent | molecule | product | bond dissociation enthalpy (kJ/mol) |
| --- | --- | --- | --- |
| 2-oxopropyl | CCC(O)(C#N)CC(C)=O | [CH2]C + CC(=O)C[C](O)C#N | 327 |
| mercapto | CCC(O)(S)C#N | [CH2]C + N#C[C](O)S | 324 |
| acetamido | CCC(O)(C#N)NC(C)=O | [CH2]C + CC(=O)N[C](O)C#N | 320 |
| carbamoyl | CCC(O)(C#N)C(N)=O | [CH2]C + N#C[C](O)C(N)=O | 295 |
| H | CCC(O)C#N | [CH2]C + N#C[CH]O | 328 |

### Deprotonation enthalpy

| substituent | molecule | product | deprotonation enthalpy (kJ/mol) |
| --- | --- | --- | --- |
| hydroxymethyl | C=CCNC(=O)NCCO | C=CCNC(=O)[N-]CCO | 1467 |
| amino | C=CCNC(=O)NCN | C=CCNC(=O)[N-]CN | 1488 |
| isopropyl | C=CCNC(=O)NCC(C)C | C=CCNC(=O)[N-]CC(C)C | 1496 |
| vinyl | C=CCNC(=O)NCC=C | C=CC[N-]C(=O)NCC=C | 1492 |
| phenyl | C=CCNC(=O)NCc1ccccc1 | C=CCNC(=O)[N-]Cc1ccccc1 | 1484 |